# Calculated conformers of Nc1ccc([C@H]2N[C@H]2[C@H]2CO2)cc1 (gas phase, atoms numbered as in the SMILES, hydrogens last, from a machine-learned potential, ±0.004 eV)

conformer: shape | ΔE (eV)
1: H14-N1-C2-C3 157°; C4-C5-C6-N7 -175°; N7-C8-C9-C10 -173° | 0.000
2: H14-N1-C2-C3 26°; C4-C5-C6-N7 -10°; N7-C8-C9-C10 117° | 0.033
3: H14-N1-C2-C3 28°; C4-C5-C6-N7 174°; N7-C8-C9-C10 118° | 0.036
4: H14-N1-C2-C3 157°; C4-C5-C6-N7 -138°; N7-C8-C9-C10 -53°; hydrogen bond N7-H···O11 2.26 Å | 0.064